# Computed conformers (gas phase, atoms numbered as in the SMILES, hydrogens last, ±0.4 kJ/mol)

## CC(=O)N/C=C\C=C\c1cccs1

conformer	shape	energy above the lowest (kJ/mol)
1	C1-C2-N4-C5 -178°; C2-N4-C5-C6 180°; C5-C6-C7-C8 180°; C7-C8-C9-C10 -180°	0.0
2	C1-C2-N4-C5 178°; C2-N4-C5-C6 -179°; C5-C6-C7-C8 180°; C7-C8-C9-C10 0°	5.7
3	C1-C2-N4-C5 0°; C2-N4-C5-C6 180°; C5-C6-C7-C8 -180°; C7-C8-C9-C10 -180°	5.8
4	C1-C2-N4-C5 -173°; C2-N4-C5-C6 177°; C5-C6-C7-C8 37°; C7-C8-C9-C10 -172°	9.0
5	C1-C2-N4-C5 0°; C2-N4-C5-C6 180°; C5-C6-C7-C8 -180°; C7-C8-C9-C10 0°	10.5

## c1cnc2cc(C[C@@H]3CCCS[C@@H]4CCC[C@@H]34)ncc2c1

conformer	shape	energy above the lowest (kJ/mol)
1	C5-C6-C7-C8 117°; C6-C7-C8-C9 -66°	0.0
2	C5-C6-C7-C8 -77°; C6-C7-C8-C9 -63°	1.7
3	C5-C6-C7-C8 90°; C6-C7-C8-C9 58°	2.1
4	C5-C6-C7-C8 95°; C6-C7-C8-C9 62°	4.2
5	C5-C6-C7-C8 -75°; C6-C7-C8-C9 -62°	4.3

## c1cnc2cc(C[C@@H]3CCCS[C@H]4CCC[C@@H]34)ncc2c1

conformer	shape	energy above the lowest (kJ/mol)
1	C5-C6-C7-C8 114°; C6-C7-C8-C9 -66°	0.0
2	C5-C6-C7-C8 95°; C6-C7-C8-C9 62°	3.6
3	C5-C6-C7-C8 101°; C6-C7-C8-C9 67°	3.8
4	C5-C6-C7-C8 74°; C6-C7-C8-C9 180°	6.7
5	C5-C6-C7-C8 -95°; C6-C7-C8-C9 64°	13.3

## c1cnc2cc(C[C@@H]3CCCS[C@H]4CCC[C@H]34)ncc2c1

conformer	shape	energy above the lowest (kJ/mol)
1	C5-C6-C7-C8 112°; C6-C7-C8-C9 -62°	0.0
2	C5-C6-C7-C8 116°; C6-C7-C8-C9 -54°	2.2
3	C5-C6-C7-C8 112°; C6-C7-C8-C9 -66°	2.9
4	C5-C6-C7-C8 107°; C6-C7-C8-C9 72°	5.0

## CN[C@@H](CO)[C@@](O)(c1nnns1)[C@@]1(C)CCNC1

conformer	shape	energy above the lowest (kJ/mol)
1	C1-N2-C3-C4 -72°; N2-C3-C4-O5 -48°; C3-C4-O5-H26 31°; N2-C3-C6-O7 -64°; C3-C6-O7-H27 -159°; hydrogen bond O5-H···N2 2.06 Å; hydrogen bond O7-H···N17 1.88 Å	0.0
2	C1-N2-C3-C4 84°; N2-C3-C4-O5 66°; C3-C4-O5-H26 -50°; N2-C3-C6-O7 -136°; C3-C6-O7-H27 51°; hydrogen bond N2-H···N9 2.05 Å; hydrogen bond O7-H···O5 1.94 Å	5.1
3	C1-N2-C3-C4 68°; N2-C3-C4-O5 -171°; C3-C4-O5-H26 -172°; N2-C3-C6-O7 170°; C3-C6-O7-H27 37°; hydrogen bond O7-H···O5 1.78 Å	12.8
4	C1-N2-C3-C4 126°; N2-C3-C4-O5 -70°; C3-C4-O5-H26 62°; N2-C3-C6-O7 -48°; C3-C6-O7-H27 38°; hydrogen bond O7-H···N2 2.05 Å	12.9
5	C1-N2-C3-C4 105°; N2-C3-C4-O5 -50°; C3-C4-O5-H26 -176°; N2-C3-C6-O7 -166°; C3-C6-O7-H27 -154°; hydrogen bond O7-H···N17 1.88 Å	12.9

## CN[C@@H](CO)[C@](O)(c1nnns1)[C@]1(C)CCNC1

conformer	shape	energy above the lowest (kJ/mol)
1	C1-N2-C3-C4 86°; N2-C3-C4-O5 42°; C3-C4-O5-H26 95°; N2-C3-C6-O7 31°; C3-C6-O7-H27 -22°; hydrogen bond N2-H···O5 2.18 Å; hydrogen bond O5-H···N9 2.13 Å; hydrogen bond O7-H···N2 1.82 Å	0.0
2	C1-N2-C3-C4 67°; N2-C3-C4-O5 46°; C3-C4-O5-H26 57°; N2-C3-C6-O7 -73°; C3-C6-O7-H27 -136°; hydrogen bond O5-H···O7 2.03 Å; hydrogen bond O7-H···N9 2.01 Å	15.7
3	C1-N2-C3-C4 116°; N2-C3-C4-O5 -64°; C3-C4-O5-H26 -179°; N2-C3-C6-O7 19°; C3-C6-O7-H27 -21°; hydrogen bond O7-H···N2 1.80 Å	19.1
4	C1-N2-C3-C4 95°; N2-C3-C4-O5 -59°; C3-C4-O5-H26 -77°; N2-C3-C6-O7 167°; C3-C6-O7-H27 -128°; hydrogen bond O7-H···N9 2.02 Å	23.2
5	C1-N2-C3-C4 90°; N2-C3-C4-O5 -64°; C3-C4-O5-H26 -76°; N2-C3-C6-O7 43°; C3-C6-O7-H27 -32°; hydrogen bond O7-H···N2 1.90 Å	25.3